## Electron affinities of radicals, calculated (isolated molecules, 298.15 K, from a machine-learned potential, ±0.02 eV)

radical,anion,electron affinity (eV)
[O]N1CCC(c2ccccc2)CC1,[O-]N1CCC(c2ccccc2)CC1,0.694
[O]N1CCCCC1,[O-]N1CCCCC1,0.556